Enthalpies of isomers, computed (gas phase, 298.15 K):

C8H12O2 (±0.009 eV):

isomer: ΔH relative to the lowest isomer listed (eV)
OCC[C@@H]1C=C[C@@H](O)C=C1: 0.023
OCC[C@@H]1C=C[C@H](O)C=C1: 0.000

C11H8ClN (±0.02 eV):

Clc1cccnc1-c1ccccc1: 0.222
Clc1ccc(-c2ccccc2)cn1: 0.082
Clc1cccc(-c2ccccc2)n1: 0.000
C#C[C@H](C#N)Cc1ccc(Cl)cc1: 2.222
N#CCCC#Cc1ccc(Cl)cc1: 1.873

C14H23BrF3NO (±0.013 eV):

CC(C)[C@H]1NC[C@H]2[C@@H]1C[C@](C[C@@H](O)Br)(C(F)(F)F)[C@@H]2C: 0.000
CC(C)[C@H]1NC[C@H]2[C@@H]1C[C@@](C[C@@H](O)Br)(C(F)(F)F)[C@@H]2C: 0.098
CC(C)[C@H]1NC[C@H]2[C@H]1C[C@](C[C@H](O)Br)(C(F)(F)F)[C@H]2C: 0.642
CC(C)[C@H]1NC[C@H]2[C@H]1C[C@@](C[C@H](O)Br)(C(F)(F)F)[C@H]2C: 0.616

C12H13ClO3 (±0.03 eV):

COCCOC(=O)/C=C/c1ccc(Cl)cc1: 0.400
COc1ccc(COC(=O)/C=C/CCl)cc1: 0.404
COc1ccc(CC(=O)C(=O)CCCl)cc1: 0.320
O=C(CCCO)C(=O)Cc1ccc(Cl)cc1: 0.000
COc1ccc(/C=C/C(=O)OCCCl)cc1: 0.201

C19H19N3 (±0.04 eV):

C(=N\c1ccc2ccccc2c1)/[C@H]1CCCc2[nH]cnc2C1: 0.206
CC(C)(C)c1ccccc1/N=C/c1ccc2cnncc2c1: 1.402
Nc1cccc(NCc2ccccn2)c1Cc1ccccc1: 0.261
c1cnc2c(c1)C[C@H](NCc1ccc3ccccc3n1)CC2: 0.000
C(=N\c1cc2ccccc2c2cncnc12)/C1CCCCC1: 0.100
CCc1ccccc1Cc1ccccc1Nc1cnccn1: 0.329
CC(C)(C)c1ccc2nncnc2c1/C=C/c1ccccc1: 1.818

C7H11F3N2 (±0.01 eV):

N[C@H]1CN[C@H]2[C@@H](C1)[C@@H]2C(F)(F)F: 0.020
N[C@H]1CN[C@@H]2[C@H](C1)[C@@H]2C(F)(F)F: 0.276
N[C@H]1CN[C@@H]2[C@H](C1)[C@H]2C(F)(F)F: 0.000
N[C@H]1CN[C@H]2[C@H](C1)[C@H]2C(F)(F)F: 1.464

C5H6ClNO3 (±0.009 eV):

C=C[C@H](O/C=C\Cl)[N+](=O)[O-]: 0.000
C=C[C@H](O/C=C/Cl)[N+](=O)[O-]: 0.003

C6H8BNO3 (±0.009 eV):

N#CC/C=C\C(=O)CB(O)O: 0.075
N#CC/C=C/C(=O)CB(O)O: 0.000